Conformers, computed (gas phase, atoms numbered as in the SMILES, hydrogens last, ±0.004 eV):

C#Cc1cccc(C(=O)OCC)c1

conformer: shape | ΔE (eV)
- 1: C6-C7-C8-O9 0°; C7-C8-O10-C11 180°; C8-O10-C11-C12 180° | 0.000
- 2: C6-C7-C8-O9 0°; C7-C8-O10-C11 178°; C8-O10-C11-C12 -82° | 0.006
- 3: C6-C7-C8-O9 -180°; C7-C8-O10-C11 -180°; C8-O10-C11-C12 180° | 0.007
- 4: C6-C7-C8-O9 178°; C7-C8-O10-C11 179°; C8-O10-C11-C12 -83° | 0.012

C#Cc1cccc(C(=O)OCC2CC2)c1

- 1: C6-C7-C8-O9 -3°; C7-C8-O10-C11 -180°; C8-O10-C11-C12 -78°; O10-C11-C12-C13 -146° | 0.000
- 2: C6-C7-C8-O9 -2°; C7-C8-O10-C11 -179°; C8-O10-C11-C12 179°; O10-C11-C12-C13 82° | 0.004
- 3: C6-C7-C8-O9 -178°; C7-C8-O10-C11 -178°; C8-O10-C11-C12 95°; O10-C11-C12-C13 -84° | 0.005
- 4: C6-C7-C8-O9 -178°; C7-C8-O10-C11 -180°; C8-O10-C11-C12 79°; O10-C11-C12-C13 146° | 0.006
- 5: C6-C7-C8-O9 -179°; C7-C8-O10-C11 180°; C8-O10-C11-C12 -180°; O10-C11-C12-C13 -151° | 0.010

C#Cc1cccc(C(=O)OCC=O)c1

- 1: C6-C7-C8-O9 0°; C7-C8-O10-C11 178°; C8-O10-C11-C12 69°; O10-C11-C12-O13 -176° | 0.000
- 2: C6-C7-C8-O9 4°; C7-C8-O10-C11 -176°; C8-O10-C11-C12 75°; O10-C11-C12-O13 1° | 0.001
- 3: C6-C7-C8-O9 -173°; C7-C8-O10-C11 -176°; C8-O10-C11-C12 76°; O10-C11-C12-O13 1° | 0.007
- 4: C6-C7-C8-O9 180°; C7-C8-O10-C11 180°; C8-O10-C11-C12 -179°; O10-C11-C12-O13 0° | 0.052
- 5: C6-C7-C8-O9 0°; C7-C8-O10-C11 180°; C8-O10-C11-C12 180°; O10-C11-C12-O13 0° | 0.055

C#Cc1cccc(C(=O)OCCC)c1

- 1: C6-C7-C8-O9 0°; C7-C8-O10-C11 180°; C8-O10-C11-C12 179°; O10-C11-C12-C13 -64° | 0.000
- 2: C6-C7-C8-O9 2°; C7-C8-O10-C11 -179°; C8-O10-C11-C12 83°; O10-C11-C12-C13 59° | 0.007
- 3: C6-C7-C8-O9 0°; C7-C8-O10-C11 180°; C8-O10-C11-C12 -180°; O10-C11-C12-C13 180° | 0.008
- 4: C6-C7-C8-O9 180°; C7-C8-O10-C11 -180°; C8-O10-C11-C12 -179°; O10-C11-C12-C13 63° | 0.008
- 5: C6-C7-C8-O9 2°; C7-C8-O10-C11 -179°; C8-O10-C11-C12 84°; O10-C11-C12-C13 178° | 0.008

C#Cc1cccc(C(=O)OCCl)c1

- 1: C6-C7-C8-O9 177°; C7-C8-O10-C11 178°; C8-O10-C11-Cl12 -85° | 0.000
- 2: C6-C7-C8-O9 0°; C7-C8-O10-C11 180°; C8-O10-C11-Cl12 -179° | 0.058
- 3: C6-C7-C8-O9 -180°; C7-C8-O10-C11 -180°; C8-O10-C11-Cl12 179° | 0.060

C#Cc1cccc(C(=O)OCN)c1

- 1: C6-C7-C8-O9 -180°; C7-C8-O10-C11 180°; C8-O10-C11-N12 -73°; O10-C11-N12-H20 65° | 0.000
- 2: C6-C7-C8-O9 0°; C7-C8-O10-C11 180°; C8-O10-C11-N12 180°; O10-C11-N12-H20 -62° | 0.061
- 3: C6-C7-C8-O9 180°; C7-C8-O10-C11 180°; C8-O10-C11-N12 -179°; O10-C11-N12-H20 -61° | 0.070
- 4: C6-C7-C8-O9 0°; C7-C8-O10-C11 -180°; C8-O10-C11-N12 178°; O10-C11-N12-H20 -116° | 0.203
- 5: C6-C7-C8-O9 -179°; C7-C8-O10-C11 -180°; C8-O10-C11-N12 180°; O10-C11-N12-H20 -116° | 0.206